# Enthalpies of isomers, calculated (gas phase, 298.15 K)

## C8H17N3O2 (±0.6 kcal/mol)

isomer	ΔH relative to the lowest isomer listed (kcal/mol)
CC[C@H]1CNCC[C@@]1(/C=N/O)NO	80.9
CC(=O)NCC(=O)N(C)CN(C)C	0.0

## C14H26OSSi (±0.7 kcal/mol)

isomer	ΔH relative to the lowest isomer listed (kcal/mol)
CO[C@]12CCC[C@H]1[C@@]1([Si](C)(C)C)SCCC[C@@H]21	24.6
CC(=O)[C@H]1CC[C@H]2CSC[C@@H]([Si](C)(C)C)C[C@@H]21	0.0

## C5H9BN2O3 (±0.5 kcal/mol)

isomer	ΔH relative to the lowest isomer listed (kcal/mol)
NCOB(O)c1c[nH]cc1O	11.3
CN(CC#N)C(=O)CB(O)O	0.0

## C10H16N4O4 (±0.3 kcal/mol)

isomer	ΔH relative to the lowest isomer listed (kcal/mol)
CN[C@H]1CCC[C@](/C(=N/O)OC)([N+](=O)[O-])[C@@H]1C#N	4.1
CN[C@H]1CCC[C@@](/C(=N/O)OC)([N+](=O)[O-])[C@@H]1C#N	3.5
CN[C@H]1CCC[C@](/C(=N\O)OC)([N+](=O)[O-])[C@@H]1C#N	3.2
CN[C@H]1CCC[C@](/C(=N\O)OC)([N+](=O)[O-])[C@H]1C#N	0.0

## C4H9NO2 (±0.3 kcal/mol)

isomer	ΔH relative to the lowest isomer listed (kcal/mol)
C/N=C(\CO)OC	38.5
COCOC(C)=N	32.6
C[C@H](O)CC(N)=O	0.0

## C10H18OS (±0.2 kcal/mol)

isomer	ΔH relative to the lowest isomer listed (kcal/mol)
C[S@](=O)/C=C\[C@H]1C[C@H]1C(C)(C)C	5.8
C[S@](=O)/C=C/[C@H]1C[C@H]1C(C)(C)C	3.1
C[S@](=O)/C=C\[C@@H]1C[C@H]1C(C)(C)C	2.2
C[S@](=O)/C=C/[C@@H]1C[C@H]1C(C)(C)C	0.0